One bond to hydrogen stretched or pressed, calculated positions (Å) and forces (eV/Å, ±0.009). Atoms in the order of the SMILES, hydrogens last

molecule	bond	relaxed length (Å)	length (Å)	force on H, away from its neighbour (eV/Å)	energy above the relaxed shape (eV)
COc1ccc(CC(=O)[C@H](O)[S@@](C)=O)cc1	O11–H25	0.972	1.263	-5.033	1.033

COc1ccc(CC(=O)[C@H](O)[S@@](C)=O)cc1

atom x y z Fx Fy Fz
C1 -2.683 1.004 3.778 -0.010 -0.003 -0.032
O2 -1.622 1.799 3.284 0.021 0.013 -0.019
C3 -1.210 1.556 2.013 -0.034 -0.014 0.007
C4 -1.748 0.576 1.184 0.025 0.010 -0.018
C5 -1.247 0.417 -0.110 -0.025 0.007 0.041
C6 -0.226 1.226 -0.587 0.038 0.010 0.003
C7 0.333 1.040 -1.978 0.067 0.053 -0.050
C8 1.680 0.375 -1.926 -0.126 -0.076 0.030
O9 2.706 0.898 -2.314 0.182 -0.023 -0.012
C10 1.790 -1.028 -1.341 0.777 0.062 -0.103
O11 3.118 -1.398 -1.208 2.404 3.135 -2.110
S12 0.963 -2.228 -2.494 0.080 0.016 -0.052
C13 1.278 -3.648 -1.446 -0.030 -0.016 -0.025
O14 -0.498 -1.967 -2.427 -0.101 0.000 0.002
C15 0.308 2.203 0.259 -0.026 -0.011 0.030
C16 -0.176 2.370 1.544 0.022 0.005 -0.018
H17 -3.582 1.128 3.170 0.009 -0.006 0.013
H18 -2.875 1.356 4.785 -0.003 0.004 0.019
H19 -2.406 -0.051 3.806 -0.003 -0.006 0.000
H20 -2.547 -0.065 1.522 -0.003 -0.004 0.001
H21 -1.652 -0.356 -0.748 -0.004 -0.025 -0.017
H22 0.458 1.992 -2.491 -0.014 0.015 0.002
H23 -0.339 0.400 -2.554 0.021 -0.024 0.003
H24 1.242 -1.103 -0.400 -0.038 0.044 0.056
H25 3.769 -0.492 -1.800 -3.261 -3.218 2.227
H26 0.876 -4.514 -1.968 0.003 0.021 0.006
H27 0.752 -3.496 -0.505 -0.005 0.002 0.018
H28 2.349 -3.748 -1.296 0.022 0.013 0.004
H29 1.108 2.840 -0.094 0.010 0.012 -0.008
H30 0.227 3.125 2.203 0.001 0.005 0.001